Tautomers (computed, isolated molecules, 298.15 K, ±0.5 kcal/mol):

tautomer A,tautomer B,ΔH (A to B) (kcal/mol),ΔG (A to B) (kcal/mol)
COC(=O)C1CCOCC1,COC(O)=C1CCOCC1,27.6,27.1
NC(=O)COC(=O)C(O)O,N=C(O)COC(=O)C(O)O,12.7,12.9
NC(=O)COC(=O)C(O)O,NC(O)=COC(O)C(=O)O,25.4,25.4
NC(=O)COC(=O)C(O)O,N=C(O)COC(O)=C(O)O,41.0,41.1
NC(=O)COC(=O)C(O)O,NC(=O)COC(O)=C(O)O,26.5,26.7